# Bonds broken and formed (calculated, gas phase, 298.15 K, bond dissociation enthalpies in kcal/mol, ±0.4 kcal/mol)

CC(Cl)CO + hydrogen chloride, Cl -> chlorine, ClCl + 1-propanol, CCCO
Broken: Cl-C in CC(Cl)CO 86.9, Cl-H in hydrogen chloride, Cl 103.0
Formed: Cl-Cl in chlorine, ClCl 57.8, C-H in 1-propanol, CCCO 99.0
ΔH = 189.9 - 156.8 = 33.1 kcal/mol